Tautomeric equilibria (computed, gas phase, 298.15 K, ±0.5 kcal/mol):

tautomer A	tautomer B	ΔH (A to B) (kcal/mol)	ΔG (A to B) (kcal/mol)	B at equilibrium (%)
NC(=O)C1CCC(C=O)C1	NC(=O)C1CCC(=CO)C1	8.8	7.4	<1
NC(=O)C1CCC(C=O)C1	N=C(O)C1CCC(C=O)C1	12.3	13.0	<1
NC(=O)C1CCC(C=O)C1	N=C(O)C1CCC(=CO)C1	20.5	19.9	<1
NC(=O)C1CCC(C=O)C1	NC(O)=C1CCC(C=O)C1	23.7	22.8	<1